**Computed enthalpies of homolysis (isolated molecules, 298.15 K, ±0.02 eV)**

**CC(=O)c1coc(CO)n1**

bond: radicals formed; enthalpy of homolysis (eV)
- C-H: CC(=O)c1[c]oc(CO)n1 + hydrogen atom ([H]); 5.319
- C-C: CC(=O)c1co[c]n1 + [CH2]O; 4.705
- O-H: CC(=O)c1coc(C[O])n1 + hydrogen atom ([H]); 4.666
- C-C: acetyl radical (C[C]=O) + OCc1n[c]co1; 4.563
- C-H: [CH2]C(=O)c1coc(CO)n1 + hydrogen atom ([H]); 4.154
- C-C: methyl radical ([CH3]) + O=[C]c1coc(CO)n1; 3.813
- C-H: CC(=O)c1coc([CH]O)n1 + hydrogen atom ([H]); 3.543
- C-O: [CH2]c1nc(C(C)=O)co1 + hydroxyl radical ([OH]); 3.513

**BrCCCCCC1CC1**

- C-H: BrCCCCCC1[CH]C1 + hydrogen atom ([H]); 4.721
- C-H: BrCCCCC[C]1CC1 + hydrogen atom ([H]); 4.601
- C-H: BrCCC[CH]CC1CC1 + hydrogen atom ([H]); 4.307
- C-H: BrCC[CH]CCC1CC1 + hydrogen atom ([H]); 4.293
- C-H: Br[CH]CCCCC1CC1 + hydrogen atom ([H]); 4.273
- C-C: [CH2]CCCCBr + [CH]1CC1; 4.259
- C-H: BrCCCC[CH]C1CC1 + hydrogen atom ([H]); 4.195
- C-H: BrC[CH]CCCC1CC1 + hydrogen atom ([H]); 4.148
- C-C: [CH2]Br + [CH2]CCCC1CC1; 3.893
- C-C: [CH2]CCBr + [CH2]CC1CC1; 3.866
- C-C: [CH2]CBr + [CH2]CCC1CC1; 3.775
- C-C: [CH2]CCCBr + [CH2]C1CC1; 3.730
- C-Br: bromine atom ([Br]) + [CH2]CCCCC1CC1; 3.092

**CSc1cc(CN)n[nH]1**

- C-H: CSc1[c]c(CN)n[nH]1 + hydrogen atom ([H]); 5.263
- C-C: CSc1c[c]n[nH]1 + [CH2]N; 4.371
- N-H: CSc1cc(C[NH])n[nH]1 + hydrogen atom ([H]); 4.341
- N-H: CSC1=CC(CN)=N[N]1 + hydrogen atom ([H]); 4.176
- C-H: [CH2]Sc1cc(CN)n[nH]1 + hydrogen atom ([H]); 4.141
- C-S: C[S] + NCc1c[c][nH]n1; 4.009
- C-H: CSc1cc([CH]N)n[nH]1 + hydrogen atom ([H]); 3.518
- C-N: [CH2]c1cc(SC)[nH]n1 + amino radical ([NH2]); 3.270
- C-S: methyl radical ([CH3]) + NCc1cc([S])[nH]n1; 2.714

**NC(=O)C1CCN(Br)C(=O)C1**

- N-H: [NH]C(=O)C1CCN(Br)C(=O)C1 + hydrogen atom ([H]); 4.896
- C-H: NC(=O)C1[CH]CN(Br)C(=O)C1 + hydrogen atom ([H]); 4.389
- C-N: amino radical ([NH2]) + O=[C]C1CCN(Br)C(=O)C1; 4.338
- C-H: NC(=O)C1[CH]C(=O)N(Br)CC1 + hydrogen atom ([H]); 4.084
- C-H: NC(=O)C1C[CH]N(Br)C(=O)C1 + hydrogen atom ([H]); 4.032
- C-H: NC(=O)[C]1CCN(Br)C(=O)C1 + hydrogen atom ([H]); 4.030
- C-C: N[C]=O + O=C1C[CH]CCN1Br; 3.739
- Br-N: NC(=O)C1CC[N]C(=O)C1 + bromine atom ([Br]); 2.311

**COC1CCCCC1C(F)(F)F**

- C-F: COC1CCCCC1[C](F)F + fluorine atom ([F]); 5.495
- C-H: COC1CCC[CH]C1C(F)(F)F + hydrogen atom ([H]); 4.347
- C-H: COC1[CH]CCCC1C(F)(F)F + hydrogen atom ([H]); 4.343
- C-H: COC1CC[CH]CC1C(F)(F)F + hydrogen atom ([H]); 4.330
- C-H: COC1C[CH]CCC1C(F)(F)F + hydrogen atom ([H]); 4.318
- C-C: COC1[CH]CCCC1 + F[C](F)F; 4.304
- C-H: COC1CCCC[C]1C(F)(F)F + hydrogen atom ([H]); 4.265
- C-H: CO[C]1CCCCC1C(F)(F)F + hydrogen atom ([H]); 4.161
- C-H: [CH2]OC1CCCCC1C(F)(F)F + hydrogen atom ([H]); 4.148
- C-O: methoxy radical (C[O]) + FC(F)(F)C1[CH]CCCC1; 3.689
- C-O: methyl radical ([CH3]) + [O]C1CCCCC1C(F)(F)F; 3.628

**NC(=O)c1cccc(OCCc2ccccc2)c1**

- C-H: NC(=O)c1cc[c]c(OCCc2ccccc2)c1 + hydrogen atom ([H]); 4.946
- C-H: NC(=O)c1cccc(OCCc2[c]cccc2)c1 + hydrogen atom ([H]); 4.904
- C-H: NC(=O)c1cccc(OCCc2cc[c]cc2)c1 + hydrogen atom ([H]); 4.900
- C-H: NC(=O)c1cccc(OCCc2c[c]ccc2)c1 + hydrogen atom ([H]); 4.896
- C-H: NC(=O)c1c[c]cc(OCCc2ccccc2)c1 + hydrogen atom ([H]); 4.885
- C-H: NC(=O)c1[c]ccc(OCCc2ccccc2)c1 + hydrogen atom ([H]); 4.881
- N-H: [NH]C(=O)c1cccc(OCCc2ccccc2)c1 + hydrogen atom ([H]); 4.829
- C-H: NC(=O)c1[c]c(OCCc2ccccc2)ccc1 + hydrogen atom ([H]); 4.813
- C-C: [CH2]COc1cccc(C(N)=O)c1 + phenyl radical ([c]1ccccc1); 4.522
- C-O: NC(=O)c1c[c]ccc1 + [O]CCc1ccccc1; 4.484
- C-C: N[C]=O + [c]1cccc(OCCc2ccccc2)c1; 4.394
- C-N: amino radical ([NH2]) + O=[C]c1cccc(OCCc2ccccc2)c1; 4.275
- C-H: NC(=O)c1cccc(O[CH]Cc2ccccc2)c1 + hydrogen atom ([H]); 4.171
- C-H: NC(=O)c1cccc(OC[CH]c2ccccc2)c1 + hydrogen atom ([H]); 3.942
- C-C: [CH2]Oc1cccc(C(N)=O)c1 + benzyl radical ([CH2]c1ccccc1); 3.354
- C-O: NC(=O)c1cccc([O])c1 + [CH2]Cc1ccccc1; 3.023

**C#Cc1cscn1**

- C-C: [C]#C + [c]1cscn1; 6.077
- C-H: [C]#Cc1cscn1 + hydrogen atom ([H]); 5.683
- C-H: C#Cc1[c]scn1 + hydrogen atom ([H]); 5.185
- C-H: C#Cc1cs[c]n1 + hydrogen atom ([H]); 4.846

**CC(C)c1cc2ccc(C(N)=O)cc2o1**

- C-H: CC(C)c1[c]c2ccc(C(N)=O)cc2o1 + hydrogen atom ([H]); 5.208
- C-H: CC(C)c1cc2[c]cc(C(N)=O)cc2o1 + hydrogen atom ([H]); 4.921
- C-H: CC(C)c1cc2ccc(C(N)=O)[c]c2o1 + hydrogen atom ([H]); 4.902
- C-C: isopropyl radical (C[CH]C) + NC(=O)c1ccc2c[c]oc2c1; 4.832
- C-H: CC(C)c1cc2c[c]c(C(N)=O)cc2o1 + hydrogen atom ([H]); 4.813
- N-H: CC(C)c1cc2ccc(C([NH])=O)cc2o1 + hydrogen atom ([H]); 4.758
- C-H: [CH2]C(C)c1cc2ccc(C(N)=O)cc2o1 + hydrogen atom ([H]); 4.442
- C-C: CC(C)c1cc2cc[c]cc2o1 + N[C]=O; 4.388
- C-N: CC(C)c1cc2ccc([C]=O)cc2o1 + amino radical ([NH2]); 4.217
- C-H: C[C](C)c1cc2ccc(C(N)=O)cc2o1 + hydrogen atom ([H]); 3.559
- C-C: methyl radical ([CH3]) + C[CH]c1cc2ccc(C(N)=O)cc2o1; 3.187